**Deprotonation enthalpies of CC=CN[N+](=O)[O-], calculated (isolated molecules, 298.15 K, machine-learned potential, ±0.4 kcal/mol)**

ion formed: atom | deprotonation enthalpy (kcal/mol)
- CC=C[N-][N+](=O)[O-]: N | 333.7